## Bonds broken and formed, computed (isolated molecules, 298.15 K, bond dissociation enthalpies in kcal/mol, from a machine-learned potential, ±0.6 kcal/mol)

CC(=O)c1cccc(NC(=O)CCN)c1 + BrBr (bromine) → NCBr + CC(=O)c1cccc(NC(=O)CBr)c1
Broken: C-C in CC(=O)c1cccc(NC(=O)CCN)c1 82.0, Br-Br in BrBr (bromine) 46.0
Formed: C-Br in NCBr 68.1, C-Br in CC(=O)c1cccc(NC(=O)CBr)c1 65.6
ΔH = 128.0 - 133.7 = -5.7 kcal/mol